Computed electron affinities of radicals (gas phase, 298.15 K, ±0.6 kcal/mol)

radical: anion | electron affinity (kcal/mol)
CC(=O)OCC(=O)c1cccc([NH])c1: CC(=O)OCC(=O)c1cccc([NH-])c1 | 47.7
CC(=O)O[CH]C(=O)c1cccc(N)c1: CC(=O)O[CH-]C(=O)c1cccc(N)c1 | 49.8
CC(=O)O[CH]C(=O)c1cccc(C2CC2)c1: CC(=O)O[CH-]C(=O)c1cccc(C2CC2)c1 | 50.4
[CH2]C(=O)OCC(=O)c1cccc(N)c1: [CH2-]C(=O)OCC(=O)c1cccc(N)c1 | 50.9
CC(=O)Oc1cccc(C(=O)[CH]C(C)(C)C)c1: CC(=O)Oc1cccc(C(=O)[CH-]C(C)(C)C)c1 | 52.4
[CH2]C(=O)OCC(=O)c1cccc(F)c1: [CH2-]C(=O)OCC(=O)c1cccc(F)c1 | 53.4
CC(=O)O[CH]C(=O)c1cccc(C=O)c1: CC(=O)O[CH-]C(=O)c1cccc(C=O)c1 | 53.8
[CH2]C(=O)OCC(=O)c1cccc(Cl)c1: [CH2-]C(=O)OCC(=O)c1cccc(Cl)c1 | 53.8
[CH2]C(=O)OCC(=O)c1cccc(C2CC2)c1: [CH2-]C(=O)OCC(=O)c1cccc(C2CC2)c1 | 54.3
CC(=O)O[CH]C(=O)c1cccc(F)c1: CC(=O)O[CH-]C(=O)c1cccc(F)c1 | 55.0
CC(=O)O[CH]C(=O)c1cccc(Cl)c1: CC(=O)O[CH-]C(=O)c1cccc(Cl)c1 | 55.9
[CH2]C(=O)OCC(=O)c1cccc(C=O)c1: [CH2-]C(=O)OCC(=O)c1cccc(C=O)c1 | 56.6
[CH2]C(=O)Oc1cccc(C(=O)CC(C)(C)C)c1: [CH2-]C(=O)Oc1cccc(C(=O)CC(C)(C)C)c1 | 57.6
[CH2]C(=O)Oc1cccc(C(=O)CC(N)=O)c1: [CH2-]C(=O)Oc1cccc(C(=O)CC(N)=O)c1 | 58.5
[CH2]C(=O)Oc1cccc(C(=O)CC(=O)O)c1: [CH2-]C(=O)Oc1cccc(C(=O)CC(=O)O)c1 | 62.1
CC(=O)Oc1cccc(C(=O)[CH]C(N)=O)c1: CC(=O)Oc1cccc(C(=O)[CH-]C(N)=O)c1 | 71.1
CC(=O)Oc1cccc(C(=O)CC([NH])=O)c1: CC(=O)Oc1cccc(C(=O)CC([NH-])=O)c1 | 77.2
CC(=O)Oc1cccc(C(=O)[CH]C(=O)O)c1: CC(=O)Oc1cccc(C(=O)[CH-]C(=O)O)c1 | 80.2
CC(=O)Oc1cccc(C(=O)CC([O])=O)c1: CC(=O)Oc1cccc(C(=O)CC(=O)[O-])c1 | 90.7